## Calculated bond strengths (gas phase, 298.15 K, some bonds left out, ±0.02 eV)

### NC(=O)C(=S)Cc1ccccc1

bond	radicals formed	bond dissociation enthalpy (eV)
N-H	[NH]C(=O)C(=S)Cc1ccccc1 + hydrogen atom ([H])	4.954
C-H	NC(=O)C(=S)Cc1[c]cccc1 + hydrogen atom ([H])	4.896
C-H	NC(=O)C(=S)Cc1cc[c]cc1 + hydrogen atom ([H])	4.894
C-H	NC(=O)C(=S)Cc1c[c]ccc1 + hydrogen atom ([H])	4.884
C-C	[CH2]C(=S)C(N)=O + phenyl radical ([c]1ccccc1)	3.616
C-N	amino radical ([NH2]) + O=[C]C(=S)Cc1ccccc1	3.601
C-C	N[C]=O + S=[C]Cc1ccccc1	3.583
C-H	NC(=O)C(=S)[CH]c1ccccc1 + hydrogen atom ([H])	3.445
C-C	NC(=O)[C]=S + benzyl radical ([CH2]c1ccccc1)	3.252

### CC(=O)OCOC(=O)C[N+](=O)[O-]

bond	radicals formed	bond dissociation enthalpy (eV)
C-H	CC(=O)O[CH]OC(=O)C[N+](=O)[O-] + hydrogen atom ([H])	4.412
C-H	CC(=O)OCOC(=O)[CH][N+](=O)[O-] + hydrogen atom ([H])	4.310
C-H	[CH2]C(=O)OCOC(=O)C[N+](=O)[O-] + hydrogen atom ([H])	4.275
C-O	acetyl radical (C[C]=O) + [O]COC(=O)C[N+](=O)[O-]	4.196
C-O	CC(=O)OC[O] + O=[C]C[N+](=O)[O-]	4.178
C-C	methyl radical ([CH3]) + O=[C]OCOC(=O)C[N+](=O)[O-]	4.172
C-O	[CH2]OC(C)=O + [O]C(=O)C[N+](=O)[O-]	4.041
C-O	CC([O])=O + [CH2]OC(=O)C[N+](=O)[O-]	3.911
C-C	CC(=O)OCO[C]=O + [CH2][N+](=O)[O-]	3.816
C-N	[CH2]C(=O)OCOC(C)=O + O=[N+][O-]	2.226

### CCc1cccc(C(=O)OC[N+](=O)[O-])c1

bond	radicals formed	bond dissociation enthalpy (eV)
C-H	CCc1cc[c]c(C(=O)OC[N+](=O)[O-])c1 + hydrogen atom ([H])	4.946
C-H	CCc1[c]c(C(=O)OC[N+](=O)[O-])ccc1 + hydrogen atom ([H])	4.929
C-H	CCc1c[c]cc(C(=O)OC[N+](=O)[O-])c1 + hydrogen atom ([H])	4.903
C-H	CCc1[c]ccc(C(=O)OC[N+](=O)[O-])c1 + hydrogen atom ([H])	4.891
C-C	CCc1c[c]ccc1 + O=[C]OC[N+](=O)[O-]	4.832
C-C	ethyl radical ([CH2]C) + O=C(OC[N+](=O)[O-])c1c[c]ccc1	4.471
C-H	[CH2]Cc1cccc(C(=O)OC[N+](=O)[O-])c1 + hydrogen atom ([H])	4.423
C-H	CCc1cccc(C(=O)O[CH][N+](=O)[O-])c1 + hydrogen atom ([H])	4.324
C-O	CCc1cccc([C]=O)c1 + [O]C[N+](=O)[O-]	4.306
C-H	C[CH]c1cccc(C(=O)OC[N+](=O)[O-])c1 + hydrogen atom ([H])	3.806
C-O	CCc1cccc(C([O])=O)c1 + [CH2][N+](=O)[O-]	3.785
C-C	methyl radical ([CH3]) + [CH2]c1cccc(C(=O)OC[N+](=O)[O-])c1	3.393
C-N	[CH2]OC(=O)c1cccc(CC)c1 + O=[N+][O-]	2.539

### N#CC1CCC(Cl)NC1

bond	radicals formed	bond dissociation enthalpy (eV)
C-C	[C]#N + ClC1CC[CH]CN1	5.215
C-H	N#CC1[CH]CC(Cl)NC1 + hydrogen atom ([H])	4.397
N-H	N#CC1CCC(Cl)[N]C1 + hydrogen atom ([H])	4.391
C-H	N#CC1CC[C](Cl)NC1 + hydrogen atom ([H])	4.136
C-H	N#CC1[CH]NC(Cl)CC1 + hydrogen atom ([H])	4.076
C-H	N#C[C]1CCC(Cl)NC1 + hydrogen atom ([H])	3.987
C-Cl	N#CC1CC[CH]NC1 + chlorine atom ([Cl])	3.599

### C#CCCCN

bond	radicals formed	bond dissociation enthalpy (eV)
C-H	[C]#CCCCN + hydrogen atom ([H])	5.763
C-C	[C]#C + [CH2]CCN	5.445
C-H	C#CC[CH]CN + hydrogen atom ([H])	4.354
N-H	C#CCCC[NH] + hydrogen atom ([H])	4.300
C-H	C#CCC[CH]N + hydrogen atom ([H])	3.984
C-H	C#C[CH]CCN + hydrogen atom ([H])	3.871
C-N	C#CCC[CH2] + amino radical ([NH2])	3.727
C-C	C#CC[CH2] + [CH2]N	3.616
C-C	C#C[CH2] + [CH2]CN	3.433

### CP(C)C1CNCSC1

bond	radicals formed	bond dissociation enthalpy (eV)
C-H	[CH2]P(C)C1CNCSC1 + hydrogen atom ([H])	4.112
N-H	CP(C)C1C[N]CSC1 + hydrogen atom ([H])	4.032
C-H	CP(C)[C]1CNCSC1 + hydrogen atom ([H])	3.940
C-H	CP(C)C1[CH]SCNC1 + hydrogen atom ([H])	3.936
C-H	CP(C)C1CN[CH]SC1 + hydrogen atom ([H])	3.901
C-P	methyl radical ([CH3]) + C[P]C1CNCSC1	3.215
C-P	C[P]C + [CH]1CNCSC1	2.956

### OCc1cnc(F)cn1

bond	radicals formed	bond dissociation enthalpy (eV)
C-F	OCc1cn[c]cn1 + fluorine atom ([F])	5.433
C-H	OCc1cnc(F)[c]n1 + hydrogen atom ([H])	4.725
C-H	OCc1[c]nc(F)cn1 + hydrogen atom ([H])	4.705
O-H	[O]Cc1cnc(F)cn1 + hydrogen atom ([H])	4.591
C-C	[CH2]O + Fc1cn[c]cn1	4.266
C-O	hydroxyl radical ([OH]) + [CH2]c1cnc(F)cn1	3.600
C-H	O[CH]c1cnc(F)cn1 + hydrogen atom ([H])	3.443

### Oc1ccc2c(Br)c[nH]c2c1

bond	radicals formed	bond dissociation enthalpy (eV)
C-H	Oc1ccc2c(Br)[c][nH]c2c1 + hydrogen atom ([H])	5.240
C-H	Oc1[c]c2[nH]cc(Br)c2cc1 + hydrogen atom ([H])	4.983
C-H	Oc1c[c]c2c(Br)c[nH]c2c1 + hydrogen atom ([H])	4.955
C-H	Oc1[c]cc2c(Br)c[nH]c2c1 + hydrogen atom ([H])	4.933
C-O	hydroxyl radical ([OH]) + Brc1c[nH]c2c[c]ccc12	4.820
C-Br	Oc1ccc2[c]c[nH]c2c1 + bromine atom ([Br])	3.813
N-H	Oc1ccc2c(c1)[N]C=C2Br + hydrogen atom ([H])	3.780
O-H	[O]c1ccc2c(Br)c[nH]c2c1 + hydrogen atom ([H])	3.613